Conformers, calculated (gas phase, atoms numbered as in the SMILES, hydrogens last, ±0.1 kcal/mol)

COC(=O)/N=C\C=C/S(C)(=O)=O:

{"conformer": "1", "shape": "C1-O2-C3-O4 -2°; O2-C3-N5-C6 105°; N5-C6-C7-C8 180°; C7-C8-S9-C10 -106°", "energy_above_the_lowest_kcal_per_mol": 0.00}
{"conformer": "2", "shape": "C1-O2-C3-O4 -2°; O2-C3-N5-C6 102°; N5-C6-C7-C8 -174°; C7-C8-S9-C10 104°", "energy_above_the_lowest_kcal_per_mol": 0.30}
{"conformer": "3", "shape": "C1-O2-C3-O4 -1°; O2-C3-N5-C6 102°; N5-C6-C7-C8 105°; C7-C8-S9-C10 -96°", "energy_above_the_lowest_kcal_per_mol": 0.74}

COC(=O)/N=C\C=C\S(C)(=O)=O:

{"conformer": "1", "shape": "C1-O2-C3-O4 0°; O2-C3-N5-C6 102°; N5-C6-C7-C8 179°; C7-C8-S9-C10 112°", "energy_above_the_lowest_kcal_per_mol": 0.00}
{"conformer": "2", "shape": "C1-O2-C3-O4 1°; O2-C3-N5-C6 -96°; N5-C6-C7-C8 178°; C7-C8-S9-C10 115°", "energy_above_the_lowest_kcal_per_mol": 0.45}
{"conformer": "3", "shape": "C1-O2-C3-O4 -1°; O2-C3-N5-C6 99°; N5-C6-C7-C8 -178°; C7-C8-S9-C10 -116°", "energy_above_the_lowest_kcal_per_mol": 0.45}
{"conformer": "4", "shape": "C1-O2-C3-O4 1°; O2-C3-N5-C6 -93°; N5-C6-C7-C8 176°; C7-C8-S9-C10 115°", "energy_above_the_lowest_kcal_per_mol": 0.45}

COC(=O)/N=C/C=C/SC:

{"conformer": "1", "shape": "C1-O2-C3-O4 0°; O2-C3-N5-C6 -163°; N5-C6-C7-C8 -180°; C7-C8-S9-C10 180°", "energy_above_the_lowest_kcal_per_mol": 0.00}
{"conformer": "2", "shape": "C1-O2-C3-O4 -1°; O2-C3-N5-C6 -157°; N5-C6-C7-C8 -179°; C7-C8-S9-C10 -178°", "energy_above_the_lowest_kcal_per_mol": 0.02}
{"conformer": "3", "shape": "C1-O2-C3-O4 0°; O2-C3-N5-C6 179°; N5-C6-C7-C8 0°; C7-C8-S9-C10 -180°", "energy_above_the_lowest_kcal_per_mol": 1.59}